Isomers, computed (isolated molecules, 298.15 K):

C7H11NO3 (±0.9 kJ/mol):

isomer: enthalpy above the lowest of these (kJ/mol)
CC(=O)CO/C=C\NC(C)=O: 0.0
CC(=O)CO/C=C/NC(C)=O: 15.6

C18H30S (±1.2 kJ/mol):

C1CCCC(S[C@@H]2CC[C@@]34C[C@@H]3CCC[C@@H]4C2)CC1: 0.0
C1CCCC(S[C@@H]2CC[C@]34C[C@@H]3CCC[C@@H]4C2)CC1: 151.0

C11H12FNO2 (±1 kJ/mol):

N#CC[C@@H](O)[C@H](O)Cc1ccc(F)cc1: 0.0
N#CC[C@@H](O)[C@@H](O)Cc1ccc(F)cc1: 2.7

C6H7F3O3 (±2 kJ/mol):

O=C(O)CC/C(O)=C\C(F)(F)F: 0.0
COC(=O)/C=C(\O)CC(F)(F)F: 9.9
CC(=O)OC/C(O)=C\C(F)(F)F: 45.9
COC(=O)C/C(O)=C\C(F)(F)F: 52.2
O/C(=C\[C@@H]1CO1)COC(F)(F)F: 199.2

C11H16N2O (±1 kJ/mol):

CCc1ccc(N(C)C/C=N\O)cc1: 0.0
CCc1ccc(N(C)C/C=N/O)cc1: 0.3

C13H16O3S (±1.1 kJ/mol):

COc1ccc(/C=C(\C2CC2)S(C)(=O)=O)cc1: 0.0
COc1ccc(/C=C(/C2CC2)S(C)(=O)=O)cc1: 13.6